## Proton affinities (calculated, isolated molecules, 298.15 K, from a machine-learned potential, ±0.6 kcal/mol)

### CS(=O)(=O)C(O)C(=O)OC[N+](=O)[O-]

ion formed: atom; proton affinity (kcal/mol)
- CS(=O)(=[OH+])C(O)C(=O)OC[N+](=O)[O-]: O; 195.5
- CS(=O)(=O)C(O)C(=[OH+])OC[N+](=O)[O-]: O; 186.7
- CS(=O)(=O)C([OH2+])C(=O)OC[N+](=O)[O-]: O; 181.7

### S=CCC1CC1

- [SH+]=CCC1CC1: S; 197.8

### CC(C)(C)c1ccc2cc(N)oc2c1

- CC(C)(C)c1ccc2cc([NH3+])oc2c1: N; 204.5